Conformers (calculated, gas phase, atoms numbered as in the SMILES, hydrogens last, from a machine-learned potential, ±0.4 kJ/mol)

C[C@@H](CCl)CCO[C@]1(O)CN1:

| conformer | shape | ΔE (kJ/mol) |
| --- | --- | --- |
| 1 | C1-C2-C3-Cl4 65°; C1-C2-C5-C6 171°; C2-C5-C6-O7 66°; C5-C6-O7-C8 94°; C6-O7-C8-O9 -70° | 0.00 |
| 2 | C1-C2-C3-Cl4 66°; C1-C2-C5-C6 -178°; C2-C5-C6-O7 -53°; C5-C6-O7-C8 -169°; C6-O7-C8-O9 -69° | 4.13 |
| 3 | C1-C2-C3-Cl4 63°; C1-C2-C5-C6 175°; C2-C5-C6-O7 83°; C5-C6-O7-C8 -154°; C6-O7-C8-O9 -67° | 4.81 |
| 4 | C1-C2-C3-Cl4 67°; C1-C2-C5-C6 -176°; C2-C5-C6-O7 -48°; C5-C6-O7-C8 -76°; C6-O7-C8-O9 -63° | 4.85 |
| 5 | C1-C2-C3-Cl4 63°; C1-C2-C5-C6 61°; C2-C5-C6-O7 173°; C5-C6-O7-C8 176°; C6-O7-C8-O9 -72° | 9.46 |

O=S(=O)(Nc1ncsn1)c1nc2c(o1)CCO2:

| conformer | shape | ΔE (kJ/mol) |
| --- | --- | --- |
| 1 | O1-S2-N4-C5 59°; S2-N4-C5-N6 170°; O1-S2-C10-N11 -155° | 0.00 |
| 2 | O1-S2-N4-C5 167°; S2-N4-C5-N6 -172°; O1-S2-C10-N11 -68° | 0.01 |
| 3 | O1-S2-N4-C5 59°; S2-N4-C5-N6 174°; O1-S2-C10-N11 -158° | 0.03 |
| 4 | O1-S2-N4-C5 57°; S2-N4-C5-N6 -3°; O1-S2-C10-N11 -156° | 2.37 |
| 5 | O1-S2-N4-C5 59°; S2-N4-C5-N6 -3°; O1-S2-C10-N11 -159° | 2.39 |

C=CCCSSC[C@@H]1CO1:

| conformer | shape | ΔE (kJ/mol) |
| --- | --- | --- |
| 1 | C1-C2-C3-C4 134°; C2-C3-C4-S5 -62°; C3-C4-S5-S6 -69°; C4-S5-S6-C7 97°; S5-S6-C7-C8 69° | 0.00 |
| 2 | C1-C2-C3-C4 116°; C2-C3-C4-S5 179°; C3-C4-S5-S6 63°; C4-S5-S6-C7 88°; S5-S6-C7-C8 -84° | 1.99 |
| 3 | C1-C2-C3-C4 1°; C2-C3-C4-S5 -180°; C3-C4-S5-S6 -67°; C4-S5-S6-C7 -92°; S5-S6-C7-C8 69° | 2.03 |
| 4 | C1-C2-C3-C4 120°; C2-C3-C4-S5 -65°; C3-C4-S5-S6 -64°; C4-S5-S6-C7 -92°; S5-S6-C7-C8 69° | 2.72 |
| 5 | C1-C2-C3-C4 121°; C2-C3-C4-S5 -63°; C3-C4-S5-S6 -63°; C4-S5-S6-C7 -92°; S5-S6-C7-C8 54° | 4.83 |

c1ncc(COc2nnc(O[C@@H]3COCO3)[nH]2)cn1:

| conformer | shape | ΔE (kJ/mol) |
| --- | --- | --- |
| 1 | C3-C4-C5-O6 -81°; C4-C5-O6-C7 -80°; C5-O6-C7-N8 -6°; N9-C10-O11-C12 4°; C10-O11-C12-C13 -79° | 0.00 |
| 2 | C3-C4-C5-O6 -91°; C4-C5-O6-C7 178°; C5-O6-C7-N8 0°; N9-C10-O11-C12 5°; C10-O11-C12-C13 -80° | 4.13 |
| 3 | C3-C4-C5-O6 -99°; C4-C5-O6-C7 80°; C5-O6-C7-N8 5°; N9-C10-O11-C12 13°; C10-O11-C12-C13 -167° | 4.25 |
| 4 | C3-C4-C5-O6 -80°; C4-C5-O6-C7 -80°; C5-O6-C7-N8 -6°; N9-C10-O11-C12 11°; C10-O11-C12-C13 -167° | 4.59 |
| 5 | C3-C4-C5-O6 104°; C4-C5-O6-C7 -179°; C5-O6-C7-N8 1°; N9-C10-O11-C12 16°; C10-O11-C12-C13 -168° | 8.84 |

OB(O)c1cccc(Br)c1:

| conformer | shape | ΔE (kJ/mol) |
| --- | --- | --- |
| 1 | H11-O1-B2-O3 0°; O1-B2-O3-H12 -179°; O1-B2-C4-C5 2° | 0.00 |
| 2 | H11-O1-B2-O3 -180°; O1-B2-O3-H12 0°; O1-B2-C4-C5 1° | 0.33 |
| 3 | H11-O1-B2-O3 0°; O1-B2-O3-H12 0°; O1-B2-C4-C5 0° | 7.30 |

16
OB(O)c1cccc(Br)c1 conformer 1, 0.00 kJ/mol
O -1.343 2.251 1.356
B -1.374 0.902 1.187
O -2.348 0.200 1.838
C -0.291 0.253 0.259
C 0.688 1.058 -0.335
C 1.662 0.509 -1.159
C 1.680 -0.859 -1.413
C 0.710 -1.659 -0.827
Br 0.716 -3.519 -1.162
C -0.266 -1.120 -0.001
H -2.041 2.552 1.942
H -2.318 -0.744 1.692
H 0.679 2.121 -0.143
H 2.414 1.142 -1.609
H 2.432 -1.297 -2.052
H -1.001 -1.790 0.427

16
OB(O)c1cccc(Br)c1 conformer 2, 0.33 kJ/mol
O 1.748 -2.119 -1.254
B 0.576 -1.420 -1.323
O -0.269 -1.694 -2.352
C 0.147 -0.324 -0.289
C 0.953 0.051 0.790
C 0.545 1.029 1.689
C -0.684 1.657 1.526
C -1.488 1.287 0.456
Br -3.161 2.137 0.228
C -1.091 0.313 -0.446
H 2.296 -1.889 -0.506
H 0.079 -2.377 -2.928
H 1.918 -0.417 0.945
H 1.180 1.306 2.519
H -1.015 2.419 2.217
H -1.733 0.040 -1.271

16
OB(O)c1cccc(Br)c1 conformer 3, 7.30 kJ/mol
O 0.761 -1.797 -2.103
B 0.718 -0.480 -1.739
O 1.148 0.550 -2.526
C 0.139 -0.132 -0.332
C -0.314 -1.137 0.528
C -0.836 -0.822 1.777
C -0.914 0.503 2.191
C -0.461 1.500 1.336
Br -0.566 3.305 1.891
C 0.062 1.201 0.088
H 1.124 -1.972 -2.971
H 1.495 0.299 -3.382
H -0.258 -2.168 0.210
H -1.185 -1.606 2.435
H -1.319 0.762 3.158
H 0.405 1.994 -0.561

CCOC(=O)/C=C/C1CC1:

| conformer | shape | ΔE (kJ/mol) |
| --- | --- | --- |
| 1 | C1-C2-O3-C4 179°; C2-O3-C4-O5 0°; O3-C4-C6-C7 -1°; C6-C7-C8-C9 -146° | 0.00 |
| 2 | C1-C2-O3-C4 180°; C2-O3-C4-O5 0°; O3-C4-C6-C7 -179°; C6-C7-C8-C9 79° | 4.57 |
| 3 | C1-C2-O3-C4 83°; C2-O3-C4-O5 1°; O3-C4-C6-C7 -179°; C6-C7-C8-C9 -35° | 4.73 |
| 4 | C1-C2-O3-C4 83°; C2-O3-C4-O5 1°; O3-C4-C6-C7 179°; C6-C7-C8-C9 -7° | 4.82 |
| 5 | C1-C2-O3-C4 82°; C2-O3-C4-O5 1°; O3-C4-C6-C7 180°; C6-C7-C8-C9 6° | 4.87 |